**Effects of one substituent (computed, gas phase, 298.15 K, ±0.6 kcal/mol)**

Condensation of the acid with methylamine with CN

{"substituent": "dimethylamino", "molecule": "CC(=O)CCC(C(=O)O)N(C)C", "product": "CNC(=O)C(CCC(C)=O)N(C)C + O", "reaction_enthalpy_kcal_per_mol": -10.2}
{"substituent": "4-cyanophenyl", "molecule": "CC(=O)CCC(C(=O)O)c1ccc(C#N)cc1", "product": "CNC(=O)C(CCC(C)=O)c1ccc(C#N)cc1 + O", "reaction_enthalpy_kcal_per_mol": -8.3}
{"substituent": "phenyl", "molecule": "CC(=O)CCC(C(=O)O)c1ccccc1", "product": "CNC(=O)C(CCC(C)=O)c1ccccc1 + O", "reaction_enthalpy_kcal_per_mol": -7.7}
{"substituent": "methyl", "molecule": "CC(=O)CCC(C)C(=O)O", "product": "CNC(=O)C(C)CCC(C)=O + O", "reaction_enthalpy_kcal_per_mol": -7.2}
{"substituent": "aminomethyl", "molecule": "CC(=O)CCC(CN)C(=O)O", "product": "CNC(=O)C(CN)CCC(C)=O + O", "reaction_enthalpy_kcal_per_mol": -7.2}
{"substituent": "isopropyl", "molecule": "CC(=O)CCC(C(=O)O)C(C)C", "product": "CNC(=O)C(CCC(C)=O)C(C)C + O", "reaction_enthalpy_kcal_per_mol": -6.8}
{"substituent": "H", "molecule": "CC(=O)CCCC(=O)O", "product": "CNC(=O)CCCC(C)=O + O", "reaction_enthalpy_kcal_per_mol": -6.1}

Deprotonation enthalpy

{"substituent": "chloro", "molecule": "CC(=O)OCNS(=O)(=O)c1cccc(Cl)c1", "product": "CC(=O)OC[N-]S(=O)(=O)c1cccc(Cl)c1", "deprotonation_enthalpy_kcal_per_mol": 334.6}
{"substituent": "methoxy", "molecule": "COc1cccc(S(=O)(=O)NCOC(C)=O)c1", "product": "COc1cccc(S(=O)(=O)[N-]COC(C)=O)c1", "deprotonation_enthalpy_kcal_per_mol": 334.7}
{"substituent": "fluoro", "molecule": "CC(=O)OCNS(=O)(=O)c1cccc(F)c1", "product": "CC(=O)OC[N-]S(=O)(=O)c1cccc(F)c1", "deprotonation_enthalpy_kcal_per_mol": 334.9}
{"substituent": "hydroxy", "molecule": "CC(=O)OCNS(=O)(=O)c1cccc(O)c1", "product": "CC(=O)OC[N-]S(=O)(=O)c1cccc(O)c1", "deprotonation_enthalpy_kcal_per_mol": 336.8}
{"substituent": "vinyl", "molecule": "C=Cc1cccc(S(=O)(=O)NCOC(C)=O)c1", "product": "C=Cc1cccc(S(=O)(=O)[N-]COC(C)=O)c1", "deprotonation_enthalpy_kcal_per_mol": 337.0}
{"substituent": "H", "molecule": "CC(=O)OCNS(=O)(=O)c1ccccc1", "product": "CC(=O)OC[N-]S(=O)(=O)c1ccccc1", "deprotonation_enthalpy_kcal_per_mol": 338.0}
{"substituent": "cyclopropyl", "molecule": "CC(=O)OCNS(=O)(=O)c1cccc(C2CC2)c1", "product": "CC(=O)OC[N-]S(=O)(=O)c1cccc(C2CC2)c1", "deprotonation_enthalpy_kcal_per_mol": 338.6}
{"substituent": "amino", "molecule": "CC(=O)OCNS(=O)(=O)c1cccc(N)c1", "product": "CC(=O)OC[N-]S(=O)(=O)c1cccc(N)c1", "deprotonation_enthalpy_kcal_per_mol": 338.8}

Hydration of the carbonyl group with O

{"substituent": "nitro", "molecule": "Cc1ccc(C(C=O)C[N+](=O)[O-])cc1", "product": "Cc1ccc(C(C[N+](=O)[O-])C(O)O)cc1", "reaction_enthalpy_kcal_per_mol": -7.9}
{"substituent": "H", "molecule": "Cc1ccc(C(C)C=O)cc1", "product": "Cc1ccc(C(C)C(O)O)cc1", "reaction_enthalpy_kcal_per_mol": -7.8}
{"substituent": "dihydroxyboryl", "molecule": "Cc1ccc(C(C=O)CB(O)O)cc1", "product": "Cc1ccc(C(CB(O)O)C(O)O)cc1", "reaction_enthalpy_kcal_per_mol": -7.5}
{"substituent": "cyclobutyl", "molecule": "Cc1ccc(C(C=O)CC2CCC2)cc1", "product": "Cc1ccc(C(CC2CCC2)C(O)O)cc1", "reaction_enthalpy_kcal_per_mol": -7.4}
{"substituent": "methoxycarbonyl", "molecule": "COC(=O)CC(C=O)c1ccc(C)cc1", "product": "COC(=O)CC(c1ccc(C)cc1)C(O)O", "reaction_enthalpy_kcal_per_mol": -7.3}
{"substituent": "isopropenyl", "molecule": "C=C(C)CC(C=O)c1ccc(C)cc1", "product": "C=C(C)CC(c1ccc(C)cc1)C(O)O", "reaction_enthalpy_kcal_per_mol": -7.3}
{"substituent": "dimethylphosphino", "molecule": "Cc1ccc(C(C=O)CP(C)C)cc1", "product": "Cc1ccc(C(CP(C)C)C(O)O)cc1", "reaction_enthalpy_kcal_per_mol": -7.0}